Bonds broken and formed, computed (isolated molecules, 298.15 K, bond dissociation enthalpies in kJ/mol, ±3 kJ/mol):

COc1cccc(C(=O)OCS(C)(=O)=O)c1 + O → CS(=O)(=O)COC(=O)O + COc1ccccc1; broken C-C in COc1cccc(C(=O)OCS(C)(=O)=O)c1 459.5, O-H in O 496.4; formed C-O in CS(=O)(=O)COC(=O)O 470.0, C-H in COc1ccccc1 470.1; ΔH 955.9 - 940.1 = 15.8 kJ/mol

CS(=O)(=O)COC(=O)c1cccc(C(N)=O)c1 + CCl → CNC(=O)c1cccc(C(=O)OCS(C)(=O)=O)c1 + Cl; broken N-H in CS(=O)(=O)COC(=O)c1cccc(C(N)=O)c1 466.7, C-Cl in CCl 349.7; formed N-C in CNC(=O)c1cccc(C(=O)OCS(C)(=O)=O)c1 395.7, H-Cl in Cl 431.1; ΔH 816.4 - 826.8 = -10.4 kJ/mol

CS(=O)(=O)COC(=O)c1cccc(Cl)c1 + [H][H] → CS(=O)(=O)CO + O=Cc1cccc(Cl)c1; broken O-C in CS(=O)(=O)COC(=O)c1cccc(Cl)c1 419.9, H-H in [H][H] 435.4; formed O-H in CS(=O)(=O)CO 458.5, C-H in O=Cc1cccc(Cl)c1 381.4; ΔH 855.3 - 839.9 = 15.4 kJ/mol